## Conformers, computed (gas phase, atoms numbered as in the SMILES, hydrogens last, ±0.1 kcal/mol)

### C=CC[C@@H](CCCl)C(=O)O

conformer: shape | ΔE (kcal/mol)
- 1: C1-C2-C3-C4 121°; C2-C3-C4-C5 -61°; C3-C4-C5-C6 -171°; C4-C5-C6-Cl7 63°; C3-C4-C8-O9 -113° | 0.00
- 2: C1-C2-C3-C4 116°; C2-C3-C4-C5 179°; C3-C4-C5-C6 -180°; C4-C5-C6-Cl7 63°; C3-C4-C8-O9 -74° | 0.31
- 3: C1-C2-C3-C4 113°; C2-C3-C4-C5 65°; C3-C4-C5-C6 -178°; C4-C5-C6-Cl7 62°; C3-C4-C8-O9 -100° | 0.86
- 4: C1-C2-C3-C4 -113°; C2-C3-C4-C5 -64°; C3-C4-C5-C6 -167°; C4-C5-C6-Cl7 178°; C3-C4-C8-O9 -117° | 1.30
- 5: C1-C2-C3-C4 116°; C2-C3-C4-C5 179°; C3-C4-C5-C6 -179°; C4-C5-C6-Cl7 178°; C3-C4-C8-O9 124° | 1.36

### COc1ccc(CC(=O)/N=C/F)cc1

- 1: C1-O2-C3-C4 -180°; C5-C6-C7-C8 -70°; C6-C7-C8-O9 107°; C7-C8-N10-C11 99° | 0.00
- 2: C1-O2-C3-C4 0°; C5-C6-C7-C8 -74°; C6-C7-C8-O9 107°; C7-C8-N10-C11 101° | 0.09
- 3: C1-O2-C3-C4 180°; C5-C6-C7-C8 71°; C6-C7-C8-O9 -12°; C7-C8-N10-C11 -134° | 1.57

### CS(=O)(=O)[C@@H]1CN[C@@H](/N=N/[C@@H]2CCCCNC2)C1

- 1: C1-S2-C5-C6 57°; N7-C8-N9-N10 -8°; N9-N10-C11-C12 -128° | 0.00
- 2: C1-S2-C5-C6 57°; N7-C8-N9-N10 -128°; N9-N10-C11-C12 -138° | 0.19
- 3: C1-S2-C5-C6 56°; N7-C8-N9-N10 -122°; N9-N10-C11-C12 -99° | 0.71
- 4: C1-S2-C5-C6 -63°; N7-C8-N9-N10 -122°; N9-N10-C11-C12 -134° | 1.63

### CS(=O)(=O)[C@@H]1CN[C@H](/N=N/[C@@H]2CCCCNC2)C1

- 1: C1-S2-C5-C6 -61°; N7-C8-N9-N10 8°; N9-N10-C11-C12 -134° | 0.00
- 2: C1-S2-C5-C6 -175°; N7-C8-N9-N10 149°; N9-N10-C11-C12 -102° | 1.06
- 3: C1-S2-C5-C6 -62°; N7-C8-N9-N10 129°; N9-N10-C11-C12 -122° | 1.11
- 4: C1-S2-C5-C6 -60°; N7-C8-N9-N10 135°; N9-N10-C11-C12 -105° | 1.22
- 5: C1-S2-C5-C6 65°; N7-C8-N9-N10 136°; N9-N10-C11-C12 -115° | 1.90

### C=C[C@@H]1C[C@@H]2NCCC[C@H]2C[C@@H]1CSc1noc(N(C)C)n1

- 1: C1-C2-C3-C4 -2°; C11-C12-C13-S14 65°; C12-C13-S14-C15 76°; C13-S14-C15-N16 1°; O17-C18-N19-C20 -170°; C2 on C3 equatorial; N6 on C5 equatorial; C9 on C10 equatorial; C13 on C12 axial; C4 on C5 equatorial; C11 on C10 equatorial | 0.00
- 2: C1-C2-C3-C4 3°; C11-C12-C13-S14 76°; C12-C13-S14-C15 -90°; C13-S14-C15-N16 155°; O17-C18-N19-C20 -167°; C2 on C3 equatorial; N6 on C5 equatorial; C9 on C10 equatorial; C13 on C12 axial; C4 on C5 equatorial; C11 on C10 equatorial | 0.41
- 3: C1-C2-C3-C4 145°; C11-C12-C13-S14 56°; C12-C13-S14-C15 66°; C13-S14-C15-N16 -152°; O17-C18-N19-C20 17°; C2 on C3 equatorial; N6 on C5 equatorial; C9 on C10 equatorial; C13 on C12 axial; C4 on C5 equatorial; C11 on C10 equatorial | 1.82
- 4: C1-C2-C3-C4 7°; C11-C12-C13-S14 -73°; C12-C13-S14-C15 92°; C13-S14-C15-N16 4°; O17-C18-N19-C20 -168°; C2 on C3 equatorial; N6 on C5 equatorial; C9 on C10 equatorial; C13 on C12 axial; C4 on C5 equatorial; C11 on C10 equatorial | 2.32
- 5: C1-C2-C3-C4 -126°; C11-C12-C13-S14 -71°; C12-C13-S14-C15 92°; C13-S14-C15-N16 7°; O17-C18-N19-C20 17°; C2 on C3 equatorial; N6 on C5 equatorial; C9 on C10 equatorial; C13 on C12 axial; C4 on C5 equatorial; C11 on C10 equatorial | 2.90

### C[C@@H]1CC[C@@H](Sc2cccc(CC[C@@H](Cl)c3cc(F)[nH]n3)c2)C1

- 1: C4-C5-S6-C7 -166°; C5-S6-C7-C8 167°; C10-C11-C12-C13 121°; C11-C12-C13-C14 -59°; C12-C13-C14-Cl15 -54° | 0.00
- 2: C4-C5-S6-C7 166°; C5-S6-C7-C8 77°; C10-C11-C12-C13 -115°; C11-C12-C13-C14 55°; C12-C13-C14-Cl15 65° | 0.30
- 3: C4-C5-S6-C7 168°; C5-S6-C7-C8 41°; C10-C11-C12-C13 124°; C11-C12-C13-C14 -57°; C12-C13-C14-Cl15 -53° | 0.99
- 4: C4-C5-S6-C7 -180°; C5-S6-C7-C8 -120°; C10-C11-C12-C13 102°; C11-C12-C13-C14 -66°; C12-C13-C14-Cl15 173° | 1.06
- 5: C4-C5-S6-C7 -173°; C5-S6-C7-C8 4°; C10-C11-C12-C13 88°; C11-C12-C13-C14 178°; C12-C13-C14-Cl15 176° | 1.58